Computed bond lengths and angles (isolated molecules, atoms numbered as in the SMILES, hydrogens last):

**CP(C)OB(O)c1ccnnc1COc1cc[nH]n1**

bond: length (Å)
C1-P2: 1.818
P2-C3: 1.821
P2-O4: 1.663
O4-B5: 1.372
B5-O6: 1.357
B5-C7: 1.572
C7:C8: 1.382
C8:C9: 1.394
C9:N10: 1.327
N10:N11: 1.335
N11:C12: 1.330
C12-C13: 1.498
C13-O14: 1.433
O14-C15: 1.342
C15:C16: 1.412
C16:C17: 1.375
C17:N18: 1.349
N18:N19: 1.354
C12:C7: 1.407
N19:C15: 1.323

angle: value (degrees)
C1-P2-C3: 99.2
C1-P2-O4: 99.3
C3-P2-O4: 98.4
P2-O4-B5: 123.0
O4-B5-O6: 123.9
O4-B5-C7: 118.6
O6-B5-C7: 117.3
B5-C7-C8: 120.9
B5-C7-C12: 124.0
C8-C7-C12: 115.1
C7-C8-C9: 118.3
C8-C9-N10: 123.6
C9-N10-N11: 118.9
N10-N11-C12: 119.9

**CP(C)OB(OCN)c1cn[nH]n1**

bond: length (Å)
C1-P2: 1.825
P2-C3: 1.826
P2-O4: 1.671
O4-B5: 1.365
B5-O6: 1.357
O6-C7: 1.441
C7-N8: 1.425
B5-C9: 1.557
C9:C10: 1.408
C10:N11: 1.330
N11:N12: 1.326
N12:N13: 1.317
N13:C9: 1.344

angle: value (degrees)
C1-P2-C3: 98.2
C1-P2-O4: 99.5
C3-P2-O4: 96.1
P2-O4-B5: 129.4
O4-B5-O6: 119.4
O4-B5-C9: 124.5
O6-B5-C9: 116.0
B5-O6-C7: 119.5
O6-C7-N8: 114.8
B5-C9-C10: 129.4
B5-C9-N13: 123.6
C10-C9-N13: 107.1
C9-C10-N11: 109.6
C10-N11-N12: 102.7

**CP(C)OC(=O)[C@@]12CCNC[C@@H]1CSCC2**

bond: length (Å)
C1-P2: 1.826
P2-C3: 1.824
P2-O4: 1.703
O4-C5: 1.345
C5=O6: 1.207
C5-C7: 1.526
C7-C8: 1.534
C8-C9: 1.522
C9-N10: 1.460
N10-C11: 1.458
C11-C12: 1.529
C12-C13: 1.526
C13-S14: 1.804
S14-C15: 1.803
C15-C16: 1.520
C12-C7: 1.546
C16-C7: 1.545

angle: value (degrees)
C1-P2-C3: 98.7
C1-P2-O4: 100.0
C3-P2-O4: 93.6
P2-O4-C5: 116.9
O4-C5-O6: 122.1
O4-C5-C7: 112.9
O6-C5-C7: 124.9
C5-C7-C8: 108.4
C5-C7-C12: 110.4
C5-C7-C16: 104.1
C8-C7-C12: 110.2
C8-C7-C16: 111.1
C12-C7-C16: 112.4
C7-C8-C9: 111.9

**CP(C)OC(=O)c1nc(C(=O)O)oc1NO**

bond: length (Å)
C1-P2: 1.821
P2-C3: 1.824
P2-O4: 1.712
O4-C5: 1.328
C5=O6: 1.217
C5-C7: 1.457
C7:N8: 1.385
N8:C9: 1.290
C9-C10: 1.483
C10=O11: 1.195
C10-O12: 1.339
C9:O13: 1.360
O13:C14: 1.345
C14-N15: 1.367
N15-O16: 1.417
C14:C7: 1.370

angle: value (degrees)
C1-P2-C3: 99.1
C1-P2-O4: 93.6
C3-P2-O4: 99.6
P2-O4-C5: 116.7
O4-C5-O6: 124.2
O4-C5-C7: 114.4
O6-C5-C7: 121.4
C5-C7-N8: 127.8
C5-C7-C14: 124.1
N8-C7-C14: 108.1
C7-N8-C9: 104.3
N8-C9-C10: 125.7
N8-C9-O13: 114.9
C10-C9-O13: 119.4